Conformers, computed (gas phase, atoms numbered as in the SMILES, hydrogens last, ±0.1 kcal/mol):

CN[C@@H]1CS[C@@](CN)(OCc2cnsn2)[C@H]1F

conformer: shape | ΔE (kcal/mol)
1: C1-N2-C3-C4 -168°; S5-C6-C7-N8 -58°; C6-C7-N8-H27 75°; S5-C6-O9-C10 62°; C6-O9-C10-C11 -169° | 0.00
2: C1-N2-C3-C4 77°; S5-C6-C7-N8 -62°; C6-C7-N8-H27 -171°; S5-C6-O9-C10 -64°; C6-O9-C10-C11 162° | 0.18
3: C1-N2-C3-C4 76°; S5-C6-C7-N8 177°; C6-C7-N8-H27 59°; S5-C6-O9-C10 -64°; C6-O9-C10-C11 169° | 0.20
4: C1-N2-C3-C4 -158°; S5-C6-C7-N8 169°; C6-C7-N8-H27 55°; S5-C6-O9-C10 -70°; C6-O9-C10-C11 179° | 0.33
5: C1-N2-C3-C4 -64°; S5-C6-C7-N8 -58°; C6-C7-N8-H27 75°; S5-C6-O9-C10 63°; C6-O9-C10-C11 -171° | 0.38

CN[C@@H]1CS[C@](CN)(OCc2cnsn2)[C@@H]1F

1: C1-N2-C3-C4 -62°; S5-C6-C7-N8 65°; C6-C7-N8-H27 -75°; S5-C6-O9-C10 -39°; C6-O9-C10-C11 -152° | 0.00
2: C1-N2-C3-C4 -60°; S5-C6-C7-N8 -179°; C6-C7-N8-H27 58°; S5-C6-O9-C10 58°; C6-O9-C10-C11 -168° | 0.99
3: C1-N2-C3-C4 -62°; S5-C6-C7-N8 -57°; C6-C7-N8-H27 170°; S5-C6-O9-C10 -38°; C6-O9-C10-C11 -153° | 1.26
4: C1-N2-C3-C4 -90°; S5-C6-C7-N8 59°; C6-C7-N8-H27 169°; S5-C6-O9-C10 58°; C6-O9-C10-C11 95° | 2.11
5: C1-N2-C3-C4 -62°; S5-C6-C7-N8 64°; C6-C7-N8-H27 170°; S5-C6-O9-C10 -180°; C6-O9-C10-C11 154° | 2.18

CN[C@@H]1CS[C@](CN)(OCc2cnsn2)[C@H]1F

1: C1-N2-C3-C4 179°; S5-C6-C7-N8 179°; C6-C7-N8-H27 65°; S5-C6-O9-C10 58°; C6-O9-C10-C11 -153° | 0.00
2: C1-N2-C3-C4 -82°; S5-C6-C7-N8 -62°; C6-C7-N8-H27 -55°; S5-C6-O9-C10 -62°; C6-O9-C10-C11 84° | 1.00
3: C1-N2-C3-C4 -69°; S5-C6-C7-N8 165°; C6-C7-N8-H27 160°; S5-C6-O9-C10 173°; C6-O9-C10-C11 169°; hydrogen bond N2-H···O9 2.25 Å | 2.20
4: C1-N2-C3-C4 -95°; S5-C6-C7-N8 171°; C6-C7-N8-H27 153°; S5-C6-O9-C10 56°; C6-O9-C10-C11 94° | 2.36
5: C1-N2-C3-C4 -82°; S5-C6-C7-N8 -64°; C6-C7-N8-H27 168°; S5-C6-O9-C10 -62°; C6-O9-C10-C11 82° | 2.50

C=CCO[C@@H](Br)C=C

1: C1-C2-C3-O4 6°; C2-C3-O4-C5 80°; C3-O4-C5-Br6 77°; O4-C5-C7-C8 2° | 0.00
2: C1-C2-C3-O4 0°; C2-C3-O4-C5 173°; C3-O4-C5-Br6 71°; O4-C5-C7-C8 0° | 0.20
3: C1-C2-C3-O4 -126°; C2-C3-O4-C5 -177°; C3-O4-C5-Br6 72°; O4-C5-C7-C8 2° | 0.20
4: C1-C2-C3-O4 122°; C2-C3-O4-C5 172°; C3-O4-C5-Br6 70°; O4-C5-C7-C8 0° | 0.21